Geometry (calculated, gas phase, Å, at the energy minimum)

34
C13H17NO3
H -2.8271 0.9680 -0.2739
H 1.4378 1.5128 -4.8189
H 2.3011 1.4391 -0.2786
H 2.1875 0.1779 1.7019
H -1.1335 -3.0411 2.6209
C -0.1926 -0.5708 2.5167
H -0.0298 2.2711 -4.1528
C 1.2881 0.9719 -2.1048
C -0.4176 0.9001 2.2969
C 1.7007 0.7019 -0.7974
H -1.9890 -2.6936 4.1525
H 2.6095 -1.4630 1.2588
O -1.1886 -1.0739 3.2775
H -2.6205 0.8767 2.2183
C -1.8757 1.2052 0.1839
C 0.1409 -1.1480 -2.1369
O 0.0307 0.2000 -4.0409
C 0.5583 -1.3971 -0.8426
H 0.2625 -2.3136 -0.3504
H -0.2015 -2.7103 4.0850
C 1.7900 -0.7440 1.2677
C 1.3454 -0.4711 -0.1485
C -1.7499 1.1561 1.6382
H -0.1119 1.3559 -5.6738
C -1.1163 -2.4719 3.5474
N 0.7350 -1.3237 2.0945
H -0.9957 1.0566 -0.4289
H -0.3983 1.4018 3.2662
H 0.3657 1.3226 1.6736
H 1.5757 1.9024 -2.5691
C 0.5017 0.0425 -2.7754
H -0.4692 -1.8582 -2.6766
O -1.8717 2.4086 0.9675
C 0.3582 1.4089 -4.6979

Structure: CO/C(C[C@@H]1CO1)=N/Cc1ccc(OC)cc1

27
C10H13NO3
C 1.0071 -0.1022 -0.7682
H -0.2716 -0.1595 -2.4455
H -2.8462 2.9787 0.5110
H 3.0086 1.6230 -0.5726
H -0.4330 1.5204 3.7862
C -0.0037 -2.1496 -1.7436
H -1.1033 -3.9716 -2.3304
H 0.8791 -2.4303 -2.3070
C -0.1823 -0.6784 -1.4911
H 0.5977 -0.5557 2.3359
H -0.4883 -1.0743 1.0581
C -0.7261 0.9354 1.7195
C 3.1933 0.6913 -1.1018
C -2.1874 2.4829 1.1991
C -0.9178 1.6761 2.8389
H -1.0936 -0.5114 -0.9234
O -0.2707 -3.0049 -0.6281
C -1.8754 2.6872 2.5000
H -2.2714 3.4584 3.1359
H 3.8536 0.8517 -1.9474
H 3.6221 -0.0255 -0.4052
C -1.1491 -3.0545 -1.7580
N 1.1882 0.1017 0.4678
O -1.5002 1.4176 0.7029
O 1.9820 0.1851 -1.6585
C 0.1265 -0.2412 1.4067
H -2.1383 -2.6504 -1.5811

Structure: CO/C(C[C@@H]1CO1)=N/Cc1ccco1

27
C9H15NO2
H 2.0954 -2.1187 1.2814
O 0.1417 -2.3435 1.9440
C 0.4371 0.5753 -1.5201
C 0.9327 1.6533 -0.5304
H 1.9083 2.6836 -2.1972
H 1.2427 -3.5306 0.6470
H 1.7323 -3.4943 2.3669
H 1.2873 0.0512 -1.9590
N 0.0383 -1.3491 -0.1027
C -1.4163 0.3657 2.2868
H 0.1516 1.9023 0.1898
C 1.3850 -2.9054 1.5252
H -1.4383 0.1104 -0.6209
C -0.0367 1.7150 -2.4479
H -1.0733 1.9789 -2.2336
H -0.9444 -1.0141 -1.8926
H 0.6092 3.6739 -1.5066
H -2.5049 -0.8244 0.8964
H -2.0672 -1.6482 2.4117
H -0.6122 0.3447 3.0425
C 0.9371 2.6566 -1.7053
H 1.8662 1.4732 -0.0019
C -1.7240 -0.9613 1.6377
O -1.9823 1.3944 2.0118
H 0.0852 1.5867 -3.5213
C -0.4661 -1.5439 1.0389
C -0.5844 -0.4316 -1.0405

Structure: CO/C(CC=O)=N/CC1CCC1

27
C9H15NO2
C -1.2915 1.9395 2.6768
H -3.0688 1.1700 1.4902
O 0.5885 -0.6310 -2.3747
H 2.2480 -1.6123 -3.1671
H 1.7829 -1.5019 1.4100
H -1.6167 2.6915 0.1650
H 0.1154 1.6215 -1.2207
C -0.1391 2.1834 1.6777
C 0.6185 -0.9534 -1.0540
O 0.8404 -3.2777 1.4701
N 0.0829 -0.2068 -0.1859
H 0.6342 1.4230 1.7814
H 0.7751 -3.1006 -1.0342
H -1.0498 1.4572 3.6209
H 0.3193 3.1703 1.6484
C -1.1082 1.7996 0.5377
C 1.2890 -2.2291 -0.6292
C -0.5802 1.0087 -0.6390
H 2.3233 -2.2529 -0.9851
H -1.8431 2.8572 2.8768
H 0.9888 -1.0755 -4.2912
C -1.9881 1.0899 1.5908
H -1.4015 0.7459 -1.3133
C 1.3011 -2.3346 0.8776
C 1.1734 -1.5197 -3.3194
H -1.7036 0.0419 1.6712
H 0.7097 -2.5040 -3.2810

Structure: CO/C(CC=O)=N\CC1CCC1

17
C5H8ClNO2
C -0.3012 0.1766 -0.1959
H -1.6773 3.0770 -0.3565
Cl 1.5493 -1.7776 -2.0479
H 2.8022 -0.2176 -0.8434
H -0.9547 -2.2622 2.2154
N 0.8517 0.4284 -0.6656
C -0.4593 -1.3866 1.7632
O 0.3254 -0.7257 2.3945
H -1.9227 -1.1324 0.2487
H -0.4665 -1.9623 -0.2751
C 1.8152 -0.6293 -0.6764
H 1.8168 -1.2340 0.2281
H 0.0312 2.7693 0.0774
C -0.8157 2.4395 -0.5184
O -1.2302 1.1344 -0.1052
H -0.5290 2.4290 -1.5666
C -0.8353 -1.1266 0.3236

Structure: CO/C(CC=O)=N/CCl

28
C11H13NO3
C 2.1143 -1.3943 -2.7596
C 1.5982 0.8106 -1.9279
H 1.4424 0.6118 1.2971
H 1.8509 1.8498 -1.7733
C 1.0377 1.6078 1.5445
O -1.0774 -0.4230 2.8426
H -1.2354 -2.2605 1.8931
O 1.7211 2.5951 1.4687
C 0.8948 -1.8510 -2.2811
C -1.7102 0.8735 -0.4323
H 3.4118 0.3108 -2.9369
C 0.3719 0.3423 -1.4593
H -0.8866 2.4920 1.5018
H -1.5296 -2.2031 3.6572
H -0.4039 1.8557 3.0800
C -1.6932 -1.7053 2.7082
C -1.1377 0.3691 1.7610
H 2.7895 -2.0697 -3.2644
H 0.6171 -2.8880 -2.4081
N -1.7220 -0.0221 0.7025
C 2.4626 -0.0580 -2.5753
C -0.4085 1.6560 2.0084
H -2.7557 -1.5951 2.5059
H -2.2335 1.8034 -0.2085
H -2.2093 0.3785 -1.2641
O -0.4109 1.2764 -0.8325
C 0.0158 -0.9926 -1.6225
H -0.9143 -1.3701 -1.2254

Structure: CO/C(CC=O)=N/COc1ccccc1